Isomers (calculated, isolated molecules, 298.15 K):

C4H6N4O (±0.8 kJ/mol)

isomer: ΔH relative to the lowest isomer listed (kJ/mol)
- CO/N=C\c1cnn[nH]1: 0
- CO/N=C/c1cnn[nH]1: 6

C14H17NO2 (±3 kJ/mol)

- COC(=O)[C@H]1CCC=C[C@@H]1c1ccc(N)cc1: 75
- CC(=O)N[C@H]1C[C@@H](c2ccccc2)CCC1=O: 4
- C=C[C@H](OC(=O)Cc1ccncc1)C1CCC1: 203
- O=[N+]([O-])c1ccc([C@H]2C[C@@H]3CCC[C@H]2C3)cc1: 309
- CC(=O)N1CC[C@H](Cc2ccccc2)CC1=O: 0
- COc1ccc(/C=C(\NC(C)=O)C2CC2)cc1: 206